A distorted molecule, calculated positions (Å) and forces (eV/Å, ±0.009). Atoms in the order of the SMILES, hydrogens last

**N#CC1=C[C@@H](C2CCC2)C1**

Energy above the relaxed shape: 1.230 eV

N1: at (-1.073, -2.539, -4.300); force (-0.159, 0.063, 0.204)
C2: at (-0.786, -2.122, -3.257); force (1.560, 0.796, 1.766)
C3: at (-0.332, -1.568, -1.895); force (-14.159, -4.324, -8.307)
C4: at (0.683, -1.283, -1.362); force (11.329, 3.124, 5.748)
C5: at (0.002, -0.843, -0.083); force (0.286, 0.359, 0.972)
C6: at (0.148, 0.608, 0.298); force (0.030, -0.024, -0.020)
C7: at (1.470, 1.081, 0.945); force (-0.007, 0.020, -0.018)
C8: at (0.636, 2.005, 1.860); force (0.010, -0.024, 0.001)
C9: at (-0.592, 1.119, 1.556); force (-0.010, 0.003, -0.023)
C10: at (-1.343, -1.233, -0.786); force (0.895, 0.014, -0.134)
H11: at (1.716, -1.315, -1.678); force (0.002, 0.053, 0.141)
H12: at (0.234, -1.479, 0.777); force (0.015, 0.028, -0.030)
H13: at (-0.094, 1.239, -0.562); force (-0.001, -0.001, 0.008)
H14: at (1.926, 0.271, 1.515); force (0.009, -0.010, 0.011)
H15: at (2.223, 1.533, 0.302); force (0.000, 0.002, 0.007)
H16: at (0.945, 2.104, 2.898); force (-0.001, 0.006, 0.003)
H17: at (0.525, 2.996, 1.424); force (-0.002, 0.009, -0.005)
H18: at (-0.693, 0.319, 2.289); force (-0.001, -0.006, 0.014)
H19: at (-1.556, 1.604, 1.421); force (-0.005, -0.002, 0.004)
H20: at (-2.017, -0.396, -0.957); force (0.094, -0.016, -0.175)
H21: at (-1.886, -2.059, -0.331); force (0.115, -0.068, -0.166)